# Bond dissociation enthalpy by substituent (computed, gas phase, 298.15 K, ±2 kJ/mol)

| substituent | molecule | product | bond dissociation enthalpy (kJ/mol) |
| --- | --- | --- | --- |
| cyclobutyl | FC(F)COCOCC1CCC1 | FC(F)[CH]OCOCC1CCC1 + [H] | 403 |
| methylsulfonyl | CS(=O)(=O)COCOCC(F)F | CS(=O)(=O)COCO[CH]C(F)F + [H] | 411 |
| mercapto | FC(F)COCOCS | FC(F)[CH]OCOCS + [H] | 403 |
| 4-aminophenyl | Nc1ccc(COCOCC(F)F)cc1 | Nc1ccc(COCO[CH]C(F)F)cc1 + [H] | 406 |
| H | COCOCC(F)F | COCO[CH]C(F)F + [H] | 403 |
| vinyl | C=CCOCOCC(F)F | C=CCOCO[CH]C(F)F + [H] | 402 |
| phenoxy | FC(F)COCOCOc1ccccc1 | FC(F)[CH]OCOCOc1ccccc1 + [H] | 412 |

| substituent | molecule | product | bond dissociation enthalpy (kJ/mol) |
| --- | --- | --- | --- |
| tert-butyl | CN(C)c1cccc(C(=O)NCC(C)(C)C)c1 | CN(C)c1[c]ccc(C(=O)NCC(C)(C)C)c1 + [H] | 466 |
| nitro | CN(C)c1cccc(C(=O)NC[N+](=O)[O-])c1 | CN(C)c1[c]ccc(C(=O)NC[N+](=O)[O-])c1 + [H] | 467 |
| amino | CN(C)c1cccc(C(=O)NCN)c1 | CN(C)c1[c]ccc(C(=O)NCN)c1 + [H] | 467 |
| acetyl | CC(=O)CNC(=O)c1cccc(N(C)C)c1 | CC(=O)CNC(=O)c1cc[c]c(N(C)C)c1 + [H] | 466 |
| bromo | CN(C)c1cccc(C(=O)NCBr)c1 | CN(C)c1[c]ccc(C(=O)NCBr)c1 + [H] | 467 |
| carbamoyl | CN(C)c1cccc(C(=O)NCC(N)=O)c1 | CN(C)c1[c]ccc(C(=O)NCC(N)=O)c1 + [H] | 467 |
| methyl | CCNC(=O)c1cccc(N(C)C)c1 | CCNC(=O)c1cc[c]c(N(C)C)c1 + [H] | 466 |
| hydroxymethyl | CN(C)c1cccc(C(=O)NCCO)c1 | CN(C)c1[c]ccc(C(=O)NCCO)c1 + [H] | 467 |
| fluoro | CN(C)c1cccc(C(=O)NCF)c1 | CN(C)c1[c]ccc(C(=O)NCF)c1 + [H] | 467 |
| methylthio | CSCNC(=O)c1cccc(N(C)C)c1 | CSCNC(=O)c1cc[c]c(N(C)C)c1 + [H] | 466 |
| aminomethyl | CN(C)c1cccc(C(=O)NCCN)c1 | CN(C)c1[c]ccc(C(=O)NCCN)c1 + [H] | 466 |
| vinyl | C=CCNC(=O)c1cccc(N(C)C)c1 | C=CCNC(=O)c1cc[c]c(N(C)C)c1 + [H] | 466 |
| ethynyl | C#CCNC(=O)c1cccc(N(C)C)c1 | C#CCNC(=O)c1cc[c]c(N(C)C)c1 + [H] | 466 |
| ethyl | CCCNC(=O)c1cccc(N(C)C)c1 | CCCNC(=O)c1cc[c]c(N(C)C)c1 + [H] | 466 |
| H | CNC(=O)c1cccc(N(C)C)c1 | CNC(=O)c1cc[c]c(N(C)C)c1 + [H] | 466 |
| methylsulfonyl | CN(C)c1cccc(C(=O)NCS(C)(=O)=O)c1 | CN(C)c1[c]ccc(C(=O)NCS(C)(=O)=O)c1 + [H] | 467 |
| trifluoromethyl | CN(C)c1cccc(C(=O)NCC(F)(F)F)c1 | CN(C)c1[c]ccc(C(=O)NCC(F)(F)F)c1 + [H] | 467 |
| formyl | CN(C)c1cccc(C(=O)NCC=O)c1 | CN(C)c1[c]ccc(C(=O)NCC=O)c1 + [H] | 466 |
| cyclopropyl | CN(C)c1cccc(C(=O)NCC2CC2)c1 | CN(C)c1[c]ccc(C(=O)NCC2CC2)c1 + [H] | 466 |
| cyano | CN(C)c1cccc(C(=O)NCC#N)c1 | CN(C)c1[c]ccc(C(=O)NCC#N)c1 + [H] | 467 |

| substituent | molecule | product | bond dissociation enthalpy (kJ/mol) |
| --- | --- | --- | --- |
| methyl | Cc1ccc(Br)cc1 | Cc1[c]cc(Br)cc1 + [H] | 471 |
| mercapto | Sc1ccc(Br)cc1 | Sc1[c]cc(Br)cc1 + [H] | 472 |
| amino | Nc1ccc(Br)cc1 | Nc1[c]cc(Br)cc1 + [H] | 474 |
| carbamoyl | NC(=O)c1ccc(Br)cc1 | NC(=O)c1[c]cc(Br)cc1 + [H] | 464 |
| benzyl | Brc1ccc(Cc2ccccc2)cc1 | Brc1c[c]c(Cc2ccccc2)cc1 + [H] | 471 |
| fluoro | Fc1ccc(Br)cc1 | Fc1[c]cc(Br)cc1 + [H] | 483 |
| ethynyl | C#Cc1ccc(Br)cc1 | C#Cc1[c]cc(Br)cc1 + [H] | 477 |
| acetamido | CC(=O)Nc1ccc(Br)cc1 | CC(=O)Nc1[c]cc(Br)cc1 + [H] | 473 |
| acetyl | CC(=O)c1ccc(Br)cc1 | CC(=O)c1[c]cc(Br)cc1 + [H] | 468 |
| methoxy | COc1ccc(Br)cc1 | COc1[c]cc(Br)cc1 + [H] | 472 |
| 2-oxopropyl | CC(=O)Cc1ccc(Br)cc1 | CC(=O)Cc1[c]cc(Br)cc1 + [H] | 472 |
| H | Brc1ccccc1 | Brc1c[c]ccc1 + [H] | 472 |
| carboxy | O=C(O)c1ccc(Br)cc1 | O=C(O)c1[c]cc(Br)cc1 + [H] | 481 |
| hydroxy | Oc1ccc(Br)cc1 | Oc1[c]cc(Br)cc1 + [H] | 481 |
| aminomethyl | NCc1ccc(Br)cc1 | NCc1[c]cc(Br)cc1 + [H] | 471 |
| hydroxymethyl | OCc1ccc(Br)cc1 | OCc1[c]cc(Br)cc1 + [H] | 472 |
| methoxycarbonyl | COC(=O)c1ccc(Br)cc1 | COC(=O)c1[c]cc(Br)cc1 + [H] | 476 |
| tert-butyl | CC(C)(C)c1ccc(Br)cc1 | CC(C)(C)c1[c]cc(Br)cc1 + [H] | 466 |
| cyano | N#Cc1ccc(Br)cc1 | N#Cc1[c]cc(Br)cc1 + [H] | 480 |
| phenyl | Brc1ccc(-c2ccccc2)cc1 | Brc1c[c]c(-c2ccccc2)cc1 + [H] | 471 |